Proton affinities (calculated, gas phase, 298.15 K, from a machine-learned potential, ±0.6 kcal/mol)

C#Cc1c[nH]c2cc(SC)ccc12:

| ion formed | atom | proton affinity (kcal/mol) |
| --- | --- | --- |
| C#Cc1c[nH]c2cc([SH+]C)ccc12 | S | 206.9 |

CC(=O)Nc1cc2cccc(N)c2[nH]1:

| ion formed | atom | proton affinity (kcal/mol) |
| --- | --- | --- |
| CC(=O)Nc1cc2cccc([NH3+])c2[nH]1 | N | 217.0 |
| CC(=[OH+])Nc1cc2cccc(N)c2[nH]1 | O | 211.0 |

CC(=O)Nc1cccc(OCC(N)=O)c1:

| ion formed | atom | proton affinity (kcal/mol) |
| --- | --- | --- |
| CC(=O)Nc1cccc(OCC(N)=[OH+])c1 | O | 216.0 |
| CC(=[OH+])Nc1cccc(OCC(N)=O)c1 | O | 215.1 |